**Reaction thermochemistry (calculated, gas phase, 298.15 K, ±2 to 5 kJ/mol)**

reaction	type	heat of reaction (kJ/mol)	Gibbs energy of reaction (kJ/mol)
CCC1CCN(C=O)CC1 + ClCl = CC(Cl)C1CCN(C=O)CC1 + Cl	chlorination of a saturated carbon	-130.8	-127.2
CCC1CCN(C=O)CC1 + C = CC + CC1CCN(C=O)CC1	exchange of groups with methane	9.0	5.7
CS(=O)(=O)CC(N)C[N+](=O)[O-] + C = CC(N)CS(C)(=O)=O + C[N+](=O)[O-]	exchange of groups with methane	11.3	0.2
CS(=O)(=O)CC(N)C[N+](=O)[O-] + ClCl = CS(=O)(=O)CC(N)C(Cl)[N+](=O)[O-] + Cl	chlorination of a saturated carbon	-104.6	-100.9
CC(C)CNC(=O)OCCN + C = CC + CCCNC(=O)OCCN	exchange of groups with methane	19.9	15.2
CC(C)CNC(=O)OCCN + C = CC(C)C + CNC(=O)OCCN	exchange of groups with methane	21.4	11.8
CC(Br)=CC=O + C=CC=C = CC1(Br)CC=CCC1C=O	Diels-Alder reaction with 1,3-butadiene	-163.3	-100.3
CC(Br)=CC=O + Cl = CC(Br)C(Cl)C=O	addition of hydrogen chloride to the C=C bond	-41.2	3.3
CC(=O)N(C)CC(C)C + ClCl = CC(=O)N(C)CC(C)CCl + Cl	chlorination of a saturated carbon	-121.5	-120.1
CC(=O)N(C)CC(C)C + C = CC + CCCN(C)C(C)=O	exchange of groups with methane	19.6	15.4
CCOc1cccc(NC(=O)NC2CCCC3CCCC32)c1 + C = CC + COc1cccc(NC(=O)NC2CCCC3CCCC32)c1	exchange of groups with methane	29.1	24.7
CCOc1cccc(NC(=O)NC2CCCC3CCCC32)c1 + O = CCOc1cccc(NC(=O)O)c1 + NC1CCCC2CCCC12	hydrolysis of the C(=O)-N bond	14.4	4.0